Electron affinities of radicals, calculated (isolated molecules, 298.15 K, from a machine-learned potential, ±2 kJ/mol):

radical,anion,electron affinity (kJ/mol)
COC1CCN([S])CC1,COC1CCN([S-])CC1,135
[O]c1ccc([N+](=O)[O-])o1,O=[N+]([O-])c1ccc([O-])o1,299